Effects of one substituent (calculated, gas phase, 298.15 K, ±0.6 kcal/mol):

Bond dissociation enthalpy:

| substituent | molecule | product | bond dissociation enthalpy (kcal/mol) |
| --- | --- | --- | --- |
| ethynyl | C#CCN(C)C(=O)COC(C)=O | C#C[CH2] + C[N]C(=O)COC(C)=O | 75.9 |
| cyano | CC(=O)OCC(=O)N(C)CC#N | C[N]C(=O)COC(C)=O + [CH2]C#N | 78.9 |
| carboxy | CC(=O)OCC(=O)N(C)CC(=O)O | C[N]C(=O)COC(C)=O + [CH2]C(=O)O | 84.8 |
| amino | CC(=O)OCC(=O)N(C)CN | C[N]C(=O)COC(C)=O + [CH2]N | 85.4 |
| carbamoyl | CC(=O)OCC(=O)N(C)CC(N)=O | C[N]C(=O)COC(C)=O + [CH2]C(N)=O | 88.5 |
| trifluoromethyl | CC(=O)OCC(=O)N(C)CC(F)(F)F | C[N]C(=O)COC(C)=O + [CH2]C(F)(F)F | 89.4 |
| methoxy | COCN(C)C(=O)COC(C)=O | [CH2]OC + C[N]C(=O)COC(C)=O | 90.0 |
| hydroxymethyl | CC(=O)OCC(=O)N(C)CCO | C[N]C(=O)COC(C)=O + [CH2]CO | 92.7 |

Deprotonation enthalpy:

| substituent | molecule | product | deprotonation enthalpy (kcal/mol) |
| --- | --- | --- | --- |
| trifluoromethoxy | O=C(O)N(OC(F)(F)F)c1ccco1 | O=C([O-])N(OC(F)(F)F)c1ccco1 | 323.1 |
| carbamoyl | NC(=O)N(C(=O)O)c1ccco1 | NC(=O)N(C(=O)[O-])c1ccco1 | 326.2 |
| 2-oxopropyl | CC(=O)CN(C(=O)O)c1ccco1 | CC(=O)CN(C(=O)[O-])c1ccco1 | 326.7 |
| fluoro | O=C(O)N(F)c1ccco1 | O=C([O-])N(F)c1ccco1 | 327.0 |
| hydroxymethyl | O=C(O)N(CO)c1ccco1 | O=C([O-])N(CO)c1ccco1 | 329.2 |
| 4-fluorophenyl | O=C(O)N(c1ccc(F)cc1)c1ccco1 | O=C([O-])N(c1ccc(F)cc1)c1ccco1 | 329.7 |
| H | O=C(O)Nc1ccco1 | O=C([O-])Nc1ccco1 | 335.8 |

Proton affinity:

| substituent | molecule | product | proton affinity (kcal/mol) |
| --- | --- | --- | --- |
| 4-nitrophenyl | CS(=O)CCc1ccc([N+](=O)[O-])cc1 | CS(=[OH+])CCc1ccc([N+](=O)[O-])cc1 | 211.4 |
| cyanomethyl | CS(=O)CCCC#N | CS(=[OH+])CCCC#N | 215.3 |
| tert-butyl | CS(=O)CCC(C)(C)C | CS(=[OH+])CCC(C)(C)C | 216.3 |
| isopropenyl | C=C(C)CCS(C)=O | C=C(C)CCS(C)=[OH+] | 218.2 |
| methoxy | COCCS(C)=O | COCCS(C)=[OH+] | 220.3 |
| 4-methylphenyl | Cc1ccc(CCS(C)=O)cc1 | Cc1ccc(CCS(C)=[OH+])cc1 | 221.0 |
| carboxymethyl | CS(=O)CCCC(=O)O | CS(=[OH+])CCCC(=O)O | 221.1 |
| 2-hydroxyethyl | CS(=O)CCCCO | CS(=[OH+])CCCCO | 221.8 |